Proton affinities, calculated (gas phase, 298.15 K, ±0.6 kcal/mol)

**CC(=O)Nc1ccnc(N(C)C)n1**

ion formed: atom | proton affinity (kcal/mol)
CC(=O)Nc1ccnc(N(C)C)[nH+]1: N | 233.0
CC(=O)Nc1cc[nH+]c(N(C)C)n1: N | 232.6
CC(=O)Nc1ccnc([NH+](C)C)n1: N | 221.6

**CSSC[SiH3]**

CS[SH+]C[SiH3]: S | 194.1
C[SH+]SC[SiH3]: S | 193.5

**CC(C)(C)COC(=O)CC#N**

CC(C)(C)COC(=[OH+])CC#N: O | 191.5
CC(C)(C)COC(=O)CC#[NH+]: N | 189.3
CC(C)(C)C[OH+]C(=O)CC#N: O | 175.9

**CN(C)C1NC1C1CCC1**

C[NH+](C)C1NC1C1CCC1: N | 231.4

**CSC1Cc2ccccc2CCC1(Br)CC(O)(CO)P(C)C**

CSC1Cc2ccccc2CCC1(Br)CC(O)(CO)[PH+](C)C: P | 235.2
C[SH+]C1Cc2ccccc2CCC1(Br)CC(O)(CO)P(C)C: S | 214.4
CSC1Cc2ccccc2CCC1(Br)CC(O)(C[OH2+])P(C)C: O | 213.3
CSC1Cc2ccccc2CCC1(Br)CC([OH2+])(CO)P(C)C: O | 206.9

**O=CCOCCl**

[OH+]=CCOCCl: O | 188.3
O=CC[OH+]CCl: O | 184.5

**COC1CCCC(NNC(F)(F)F)N1**

COC1CCCC(NNC(F)(F)F)[NH2+]1: N | 226.6
COC1CCCC([NH2+]NC(F)(F)F)N1: N | 219.3
COC1CCCC(N[NH2+]C(F)(F)F)N1: N | 211.4

**O=C(O)c1ccc(-c2cccs2)[nH]1**

OC(=[OH+])c1ccc(-c2cccs2)[nH]1: O | 208.0

**CP(C)NC(C(=O)O)c1cccs1**

C[PH+](C)NC(C(=O)O)c1cccs1: P | 234.6
CP(C)[NH2+]C(C(=O)O)c1cccs1: N | 223.5

**N#CCCOC(=O)OCCCO**

N#CCCOC(=O)OCCC[OH2+]: O | 214.4
N#CCCOC(=[OH+])OCCCO: O | 202.0
[NH+]#CCCOC(=O)OCCCO: N | 188.9